## Electron affinities of radicals, computed (gas phase, 298.15 K, ±0.02 eV)

| radical | anion | electron affinity (eV) |
| --- | --- | --- |
| [CH2]C(=O)C1=NNCC1 | [CH2-]C(=O)C1=NNCC1 | 1.932 |
| CC(=O)C1=N[N]CC1 | CC(=O)C1=N[N-]CC1 | 2.254 |
| N#Cc1cccc2ccc(C[NH])cc12 | N#Cc1cccc2ccc(C[NH-])cc12 | 1.478 |
| [C]#Cc1nc(-c2ccccc2)cs1 | [C-]#Cc1nc(-c2ccccc2)cs1 | 3.611 |
| [C]#CCC=CC(C=O)CCl | [C-]#CCC=CC(C=O)CCl | 3.356 |
| [O]C(=O)c1cccc(C(=O)NCC2CC2)c1 | O=C([O-])c1cccc(C(=O)NCC2CC2)c1 | 3.869 |
| O=C(O)c1cccc(C(=O)[N]CC2CC2)c1 | O=C(O)c1cccc(C(=O)[N-]CC2CC2)c1 | 3.188 |
| CP(C)c1cc([N]CCO)co1 | CP(C)c1cc([N-]CCO)co1 | 1.674 |
| CP(C)c1cc(NCC[O])co1 | CP(C)c1cc(NCC[O-])co1 | 2.425 |
| COC(=O)[CH]C(=O)C=CCC(N)=O | COC(=O)[CH-]C(=O)C=CCC(N)=O | 3.273 |
| COC(=O)CC(=O)C=C[CH]C(N)=O | COC(=O)CC(=O)C=C[CH-]C(N)=O | 2.651 |
| COC(=O)CC(=O)C=CCC([NH])=O | COC(=O)CC(=O)C=CCC([NH-])=O | 3.454 |
| CC(C)(C)C1COC(C[NH])C1 | CC(C)(C)C1COC(C[NH-])C1 | 0.928 |
| CCC1C[CH]C(=O)C(CN)C1 | CCC1C[CH-]C(=O)C(CN)C1 | 1.880 |
| CCC1CCC(=O)[C](CN)C1 | CCC1CCC(=O)[C-](CN)C1 | 1.758 |
| CCC1CCC(=O)C(C[NH])C1 | CCC1CCC(=O)C(C[NH-])C1 | 1.209 |